**Computed bond dissociation enthalpy by substituent (gas phase, 298.15 K, ±2 kJ/mol)**

substituent: molecule | product | bond dissociation enthalpy (kJ/mol)
vinyl: C#CCC1CCC=C1C=C | C#CCC1C[CH]C=C1C=C + [H] | 330.4
methylsulfonyl: C#CCC1CCC=C1S(C)(=O)=O | C#CCC1C[CH]C=C1S(C)(=O)=O + [H] | 350.3
H: C#CCC1C=CCC1 | C#CCC1C=C[CH]C1 + [H] | 353.5
methyl: C#CCC1CCC=C1C | C#CCC1C[CH]C=C1C + [H] | 354.5
phenoxy: C#CCC1CCC=C1Oc1ccccc1 | C#CCC1C[CH]C=C1Oc1ccccc1 + [H] | 357.6
fluoro: C#CCC1CCC=C1F | C#CCC1C[CH]C=C1F + [H] | 360.7